# Heats of reaction (calculated, gas phase, 298.15 K, ±0.6 kcal/mol)

| reaction | reaction enthalpy (kcal/mol) |
| --- | --- |
| CC(=O)CC(C(=O)O)C(=O)O + methane (C) = CC(C(=O)O)C(=O)O + acetone (CC(C)=O) | 5.3 |
| CC(=O)CC(C(=O)O)C(=O)O + methylamine (CN) = CN=C(C)CC(C(=O)O)C(=O)O + water (O) | -4.0 |
| CC(=O)CC(C(=O)O)C(=O)O + hydroxylamine (NO) = CC(CC(C(=O)O)C(=O)O)=NO + water (O) | -9.6 |
| CC(=O)CC(C(=O)O)C(=O)O + hydrogen ([H][H]) = CC(O)CC(C(=O)O)C(=O)O | -11.6 |
| CCC(C)=S + chlorine (ClCl) = CC(=S)CCCl + hydrogen chloride (Cl) | -27.7 |
| CCC(C)=S + methane (C) = ethane (CC) + CCC=S | 7.6 |
| CCC(C)=S + methane (C) = ethane (CC) + CC(C)=S | 1.9 |
| CCC(C)=S + chlorine (ClCl) = CCC(=S)CCl + hydrogen chloride (Cl) | -25.8 |
| Nc1cnc(C=O)nc1 + methanol (CO) = COC(O)c1ncc(N)cn1 | -13.3 |
| Nc1cnc(C=O)nc1 + hydrogen cyanide (C#N) = N#CC(O)c1ncc(N)cn1 | -15.2 |
| Nc1cnc(C=O)nc1 + chlorine (ClCl) = Nc1cnc(C=O)nc1Cl + hydrogen chloride (Cl) | -32.0 |
| Nc1cnc(C=O)nc1 + hydrogen ([H][H]) = Nc1cnc(CO)nc1 | -20.7 |